**Reaction enthalpies from bond strengths (calculated, gas phase, 298.15 K, bond dissociation enthalpies in kJ/mol, from a machine-learned potential, ±2 kJ/mol)**

O=S(=O)(CC1CC1)NCCO + [H][H] -> CCNS(=O)(=O)CC1CC1 + O; broken C-O in O=S(=O)(CC1CC1)NCCO 403, H-H in [H][H] 435; formed C-H in CCNS(=O)(=O)CC1CC1 428, O-H in O 496; ΔH 838 - 924 = -86 kJ/mol